Computed bonds broken and formed (gas phase, 298.15 K, bond dissociation enthalpies in kcal/mol, ±0.5 kcal/mol):

CSCC(=O)N(C)CC(N)=O + C → CC(=O)N(C)CC(N)=O + CSC
Broken: C-C in CSCC(=O)N(C)CC(N)=O 79.9, C-H in C 104.7
Formed: C-C in CC(=O)N(C)CC(N)=O 88.4, C-H in CSC 93.5
ΔH = 184.6 - 181.9 = 2.7 kcal/mol